Distorted molecules, calculated positions (Å) and forces (eV/Å, ±0.009). Atoms in the order of the SMILES, hydrogens last

## CC(=O)N/C=C/C=C/C=C\c1ccncc1

Energy above the relaxed shape: 10.523 eV

30
positions, forces
C -1.192 3.742 5.215 -3.149 -4.125 2.878
C -0.433 3.454 4.002 8.519 3.182 1.242
O 0.698 4.156 3.953 -3.998 -1.476 -0.613
N -0.446 2.357 3.272 -0.818 -2.567 -2.950
C 0.432 2.028 2.101 3.250 13.115 11.197
C 0.197 1.228 1.248 -11.312 -8.114 -0.921
C 0.840 0.914 0.203 7.527 -2.824 -8.894
C 0.691 -0.124 -0.744 7.388 5.734 -0.097
C 1.713 -0.185 -1.902 -10.584 -8.826 -0.556
C 1.368 -1.192 -3.014 8.351 9.379 5.238
C 0.654 -2.262 -2.872 -8.397 -6.318 -3.361
C -0.033 -2.562 -4.146 1.281 -2.589 -1.297
C -0.876 -3.762 -4.257 4.811 8.063 -5.696
N -1.267 -4.100 -3.194 -6.994 -8.298 5.366
C -0.970 -3.966 -1.971 3.110 1.941 3.400
C 0.081 -2.992 -1.803 0.368 0.244 1.556
H -1.955 2.718 5.423 1.938 2.659 -0.456
H -1.940 4.490 4.988 0.248 0.629 0.622
H -0.570 3.796 6.263 -1.404 0.380 -3.207
H -1.275 1.794 3.291 -0.355 -0.254 0.148
H 1.262 2.965 2.146 -1.836 -3.090 -0.330
H -0.961 0.595 1.351 3.223 1.605 -0.030
H 1.833 1.505 0.093 -1.430 -1.000 0.073
H -0.187 -0.479 -0.891 -5.464 -3.087 -0.669
H 2.443 0.396 -1.964 6.053 4.958 -0.567
H 2.265 -1.218 -3.617 -0.443 0.002 -1.119
H 0.225 -2.182 -5.156 0.342 0.605 1.071
H -1.222 -3.954 -5.258 -0.559 -0.934 -0.141
H -1.381 -4.626 -1.061 0.626 1.683 -2.286
H 0.531 -2.673 -0.865 -0.296 -0.682 0.397

## CC#C[C@@H](Cl)CCOC(C)=O

Energy above the relaxed shape: 2.019 eV

22
positions, forces
C -1.394 1.197 -3.394 0.006 0.003 -0.032
C -1.273 0.223 -2.315 -0.004 -0.007 -0.003
C -1.186 -0.587 -1.425 0.047 0.018 0.026
C -1.026 -1.540 -0.340 0.083 0.265 0.109
Cl -1.901 -3.068 -0.725 0.084 0.049 0.000
C 0.436 -1.874 -0.058 -1.069 -2.947 0.967
C 1.253 -0.876 0.540 -0.329 7.561 -6.126
O 0.671 -0.107 1.508 -1.023 -0.834 2.626
C 1.252 1.028 1.947 0.487 0.162 -0.292
C 0.605 1.512 3.209 -0.115 0.034 -0.108
O 2.177 1.555 1.384 -0.084 -0.225 0.122
H -1.903 0.756 -4.249 0.006 0.004 0.018
H -0.412 1.534 -3.718 -0.010 -0.009 0.015
H -1.964 2.065 -3.067 -0.002 -0.004 0.004
H -1.501 -1.164 0.562 -0.010 0.009 -0.013
H 0.872 -2.332 -0.946 0.223 0.251 0.189
H 0.474 -2.602 0.753 -0.800 -1.148 -0.299
H 2.284 -0.905 0.488 2.037 -0.826 0.888
H 1.204 0.104 -0.479 0.487 -2.337 1.930
H -0.475 1.537 3.091 -0.020 0.001 0.016
H 0.836 0.821 4.017 0.009 -0.015 -0.017
H 0.985 2.498 3.451 -0.005 -0.004 -0.020